## Geometry, computed (isolated molecules, Å, at the energy minimum)

26
C10H14O2
H -0.4369 -3.0035 2.4926
C -0.1472 -1.3896 0.9868
C -0.8811 1.1478 -0.9589
H -1.7946 2.2932 -3.8183
H 2.3408 0.8562 1.6228
O -0.8101 1.4869 -2.2592
H -2.2502 2.9826 -2.2350
H -2.1680 -2.3009 0.8046
H 2.3157 -0.9007 1.7658
C 1.5335 0.4976 -1.1212
C -2.0065 2.0733 -2.7782
C 0.4854 -0.0178 0.9351
H 0.2617 -2.0995 0.2768
H 2.8027 -1.1465 -0.6066
H -2.1501 -0.6112 1.4844
O -1.8727 1.3131 -0.2875
H -0.4342 -1.3187 3.1827
C 2.6135 -0.1202 -0.2790
H -2.8372 1.3775 -2.6942
H 1.6671 0.8109 -2.1458
C 0.3790 0.5814 -0.4487
C -0.5733 -1.9477 2.3151
C 2.0140 -0.0640 1.1384
H 3.5604 0.4134 -0.3566
C -1.6069 -1.5264 1.3048
H -0.0048 0.6128 1.6793

Structure: COC(=O)C1=CCC[C@@H]1C1CC1

26
C9H14O2S
C 0.8845 1.8936 -2.1835
C -0.0653 -0.7250 1.4626
H -0.2116 -1.5125 -0.5825
C 2.0839 -1.8704 0.5262
O 2.0891 -0.5062 2.4663
C -0.4230 0.6248 2.0738
H -1.4438 0.6345 2.4478
H -2.3403 1.4720 -1.3304
C -1.7448 0.5652 -1.2877
C -0.3473 0.6446 -0.6342
H -2.6689 -1.3628 -0.5590
C -0.5967 -0.7092 0.0427
O 0.7713 0.6794 -1.4638
H 1.7516 1.7994 -2.8291
S -0.2581 1.8616 0.7427
H 0.2623 0.8826 2.8762
C -2.1099 -0.4953 -0.2202
H -0.0052 2.0701 -2.7930
H 2.1050 -1.3447 -0.4294
C 1.4448 -0.9817 1.5590
H 3.0959 -2.1074 0.8381
H -2.6165 -0.0489 0.6325
H -0.5338 -1.5305 2.0397
H -1.6611 0.1182 -2.2788
H 1.0289 2.7348 -1.5019
H 1.5092 -2.7860 0.3857

Structure: CO[C@@]12CC[C@@H]1[C@@H](C(C)=O)CS2

26
C9H14O2S
C 0.3187 -2.2939 1.2349
H -2.9407 -0.1473 -1.3962
H 1.0848 -1.5823 1.5410
H 1.2918 1.5952 -2.2965
C 1.5593 -0.3115 -1.2015
C -2.2883 0.0443 -0.5482
H 1.3356 2.7058 1.1357
C -1.1602 -1.0205 -0.4575
C 0.0792 1.0650 -0.5315
H -1.4610 -1.9081 -1.0231
H 0.7265 1.8644 2.5776
H 0.6755 -2.8117 0.3458
H -2.8693 0.0381 0.3690
O -1.7856 -1.3714 1.8252
H -0.4081 2.7112 1.4995
O 0.3482 0.8996 0.8501
C 1.4269 1.2477 -1.2754
H 2.1792 1.8431 -0.7662
H -0.3076 -0.1654 -2.1705
H 2.0447 -0.6189 -0.2821
S -1.5695 1.7450 -0.7967
H 2.0068 -0.8143 -2.0544
C 0.5083 2.1209 1.5456
C 0.0055 -0.3170 -1.1360
H 0.1462 -2.9970 2.0445
C -0.9466 -1.5211 0.9668

Structure: CO[C@@]12CC[C@H]1[C@@H](C(C)=O)CS2